Reaction enthalpies from bond strengths (computed, isolated molecules, 298.15 K, bond dissociation enthalpies in kcal/mol, from a machine-learned potential, ±0.6 kcal/mol):

COc1cc2cccc(C(F)(F)F)c2[nH]1 + S (hydrogen sulfide) -> FC(F)(F)c1cccc2cc(S)[nH]c12 + CO (methanol); broken C-O in COc1cc2cccc(C(F)(F)F)c2[nH]1 109.1, S-H in S (hydrogen sulfide) 90.9; formed C-S in FC(F)(F)c1cccc2cc(S)[nH]c12 94.8, O-H in CO (methanol) 104.7; ΔH 200.0 - 199.5 = 0.5 kcal/mol

COc1cc2cccc(NC(C)=O)c2[nH]1 + C (methane) -> CC(=O)Nc1cccc2cc(C)[nH]c12 + CO (methanol); broken C-O in COc1cc2cccc(NC(C)=O)c2[nH]1 108.6, C-H in C (methane) 104.7; formed C-C in CC(=O)Nc1cccc2cc(C)[nH]c12 111.2, O-H in CO (methanol) 104.7; ΔH 213.3 - 215.9 = -2.6 kcal/mol